**Computed reaction enthalpies from bond strengths (gas phase, 298.15 K, bond dissociation enthalpies in kcal/mol, machine-learned potential, ±0.5 kcal/mol)**

CC(C)(C)CON=O + hydrogen sulfide (S) -> CC(C)(C)CS + O=NO: ΔH -2.8 kcal/mol
  broken: C-O in CC(C)(C)CON=O 60.7, S-H in hydrogen sulfide (S) 90.9
  formed: C-S in CC(C)(C)CS 75.5, O-H in O=NO 78.9

Clc1c[nH]cn1 + hydrogen fluoride (F) -> Fc1[nH]cnc1Cl + hydrogen ([H][H]): ΔH 26.7 kcal/mol
  broken: C-H in Clc1c[nH]cn1 122.1, F-H in hydrogen fluoride (F) 136.3
  formed: C-F in Fc1[nH]cnc1Cl 127.6, H-H in hydrogen ([H][H]) 104.1

COC(=O)C(N)F + hydrogen peroxide (OO) -> hydroxylamine (NO) + COC(=O)C(O)F: ΔH -22.5 kcal/mol
  broken: N-C in COC(=O)C(N)F 88.8, O-O in hydrogen peroxide (OO) 50.1
  formed: N-O in hydroxylamine (NO) 63.6, C-O in COC(=O)C(O)F 97.8

CSc1cccnc1C + ammonia (N) -> methylamine (CN) + Cc1ncccc1S: ΔH 8.8 kcal/mol
  broken: C-S in CSc1cccnc1C 66.3, N-H in ammonia (N) 107.2
  formed: C-N in methylamine (CN) 84.2, S-H in Cc1ncccc1S 80.5